Bonds broken and formed (computed, isolated molecules, 298.15 K, bond dissociation enthalpies in kJ/mol, ±2 kJ/mol):

CC(C)(C)CCC(=O)O + Br (hydrogen bromide) -> CC(C)(C)CBr + CC(=O)O (acetic acid)
Broken: C-C in CC(C)(C)CCC(=O)O 359.2, Br-H in Br (hydrogen bromide) 364.7
Formed: C-Br in CC(C)(C)CBr 302.6, C-H in CC(=O)O (acetic acid) 412.6
ΔH = 723.9 - 715.2 = 8.7 kJ/mol